## Bonds broken and formed, computed (gas phase, 298.15 K, bond dissociation enthalpies in kcal/mol, ±0.5 kcal/mol)

CSC1CCCCC1S + ammonia (N) → CSC1CCCCC1N + hydrogen sulfide (S): ΔH 3.6 kcal/mol
  broken: C-S in CSC1CCCCC1S 74.2, N-H in ammonia (N) 107.2
  formed: C-N in CSC1CCCCC1N 86.9, S-H in hydrogen sulfide (S) 90.9

FC1CCCCC1Br + hydrogen sulfide (S) → SC1CCCCC1Br + hydrogen fluoride (F): ΔH -5.9 kcal/mol
  broken: C-F in FC1CCCCC1Br 110.8, S-H in hydrogen sulfide (S) 90.9
  formed: C-S in SC1CCCCC1Br 71.3, F-H in hydrogen fluoride (F) 136.3